**Effects of one substituent, calculated (gas phase, 298.15 K, ±2 kJ/mol)**

Bond dissociation enthalpy

{"substituent": "methylthio", "molecule": "CSCNS(=O)(=O)CC1CC1", "product": "[CH2]SC + [NH]S(=O)(=O)CC1CC1", "bond_dissociation_enthalpy_kj_per_mol": 340}
{"substituent": "phenyl", "molecule": "O=S(=O)(CC1CC1)NCc1ccccc1", "product": "[NH]S(=O)(=O)CC1CC1 + [CH2]c1ccccc1", "bond_dissociation_enthalpy_kj_per_mol": 323}
{"substituent": "aminomethyl", "molecule": "NCCNS(=O)(=O)CC1CC1", "product": "[CH2]CN + [NH]S(=O)(=O)CC1CC1", "bond_dissociation_enthalpy_kj_per_mol": 381}
{"substituent": "trifluoromethyl", "molecule": "O=S(=O)(CC1CC1)NCC(F)(F)F", "product": "[NH]S(=O)(=O)CC1CC1 + [CH2]C(F)(F)F", "bond_dissociation_enthalpy_kj_per_mol": 371}
{"substituent": "acetyl", "molecule": "CC(=O)CNS(=O)(=O)CC1CC1", "product": "[CH2]C(C)=O + [NH]S(=O)(=O)CC1CC1", "bond_dissociation_enthalpy_kj_per_mol": 350}
{"substituent": "carboxy", "molecule": "O=C(O)CNS(=O)(=O)CC1CC1", "product": "[CH2]C(=O)O + [NH]S(=O)(=O)CC1CC1", "bond_dissociation_enthalpy_kj_per_mol": 350}
{"substituent": "ethyl", "molecule": "CCCNS(=O)(=O)CC1CC1", "product": "[CH2]CC + [NH]S(=O)(=O)CC1CC1", "bond_dissociation_enthalpy_kj_per_mol": 371}
{"substituent": "formyl", "molecule": "O=CCNS(=O)(=O)CC1CC1", "product": "[CH2]C=O + [NH]S(=O)(=O)CC1CC1", "bond_dissociation_enthalpy_kj_per_mol": 341}
{"substituent": "methoxy", "molecule": "COCNS(=O)(=O)CC1CC1", "product": "[CH2]OC + [NH]S(=O)(=O)CC1CC1", "bond_dissociation_enthalpy_kj_per_mol": 374}
{"substituent": "tert-butyl", "molecule": "CC(C)(C)CNS(=O)(=O)CC1CC1", "product": "[CH2]C(C)(C)C + [NH]S(=O)(=O)CC1CC1", "bond_dissociation_enthalpy_kj_per_mol": 378}
{"substituent": "carbamoyl", "molecule": "NC(=O)CNS(=O)(=O)CC1CC1", "product": "[CH2]C(N)=O + [NH]S(=O)(=O)CC1CC1", "bond_dissociation_enthalpy_kj_per_mol": 359}
{"substituent": "mercapto", "molecule": "O=S(=O)(CC1CC1)NCS", "product": "[NH]S(=O)(=O)CC1CC1 + [CH2]S", "bond_dissociation_enthalpy_kj_per_mol": 345}

{"substituent": "chloro", "molecule": "COCNC(=O)C(N)Cl", "product": "COC[N]C(=O)C(N)Cl + [H]", "bond_dissociation_enthalpy_kj_per_mol": 455}
{"substituent": "formyl", "molecule": "COCNC(=O)C(N)C=O", "product": "COC[N]C(=O)C(N)C=O + [H]", "bond_dissociation_enthalpy_kj_per_mol": 471}
{"substituent": "nitro", "molecule": "COCNC(=O)C(N)[N+](=O)[O-]", "product": "COC[N]C(=O)C(N)[N+](=O)[O-] + [H]", "bond_dissociation_enthalpy_kj_per_mol": 465}
{"substituent": "dimethylamino", "molecule": "COCNC(=O)C(N)N(C)C", "product": "COC[N]C(=O)C(N)N(C)C + [H]", "bond_dissociation_enthalpy_kj_per_mol": 473}
{"substituent": "methylthio", "molecule": "COCNC(=O)C(N)SC", "product": "COC[N]C(=O)C(N)SC + [H]", "bond_dissociation_enthalpy_kj_per_mol": 454}
{"substituent": "isopropyl", "molecule": "COCNC(=O)C(N)C(C)C", "product": "COC[N]C(=O)C(N)C(C)C + [H]", "bond_dissociation_enthalpy_kj_per_mol": 460}
{"substituent": "methylsulfonyl", "molecule": "COCNC(=O)C(N)S(C)(=O)=O", "product": "COC[N]C(=O)C(N)S(C)(=O)=O + [H]", "bond_dissociation_enthalpy_kj_per_mol": 472}
{"substituent": "acetyl", "molecule": "COCNC(=O)C(N)C(C)=O", "product": "COC[N]C(=O)C(N)C(C)=O + [H]", "bond_dissociation_enthalpy_kj_per_mol": 472}
{"substituent": "methoxy", "molecule": "COCNC(=O)C(N)OC", "product": "COC[N]C(=O)C(N)OC + [H]", "bond_dissociation_enthalpy_kj_per_mol": 462}
{"substituent": "methoxycarbonyl", "molecule": "COCNC(=O)C(N)C(=O)OC", "product": "COC[N]C(=O)C(N)C(=O)OC + [H]", "bond_dissociation_enthalpy_kj_per_mol": 474}
{"substituent": "mercapto", "molecule": "COCNC(=O)C(N)S", "product": "COC[N]C(=O)C(N)S + [H]", "bond_dissociation_enthalpy_kj_per_mol": 464}
{"substituent": "carbamoyl", "molecule": "COCNC(=O)C(N)C(N)=O", "product": "COC[N]C(=O)C(N)C(N)=O + [H]", "bond_dissociation_enthalpy_kj_per_mol": 467}

Proton affinity

{"substituent": "methoxycarbonyl", "molecule": "COC(=O)c1ccc(Cc2ccccc2)cn1", "product": "COC(=O)c1ccc(Cc2ccccc2)c[nH+]1", "proton_affinity_kj_per_mol": 967}
{"substituent": "chloro", "molecule": "Clc1ccc(Cc2ccccc2)cn1", "product": "Clc1ccc(Cc2ccccc2)c[nH+]1", "proton_affinity_kj_per_mol": 928}
{"substituent": "nitro", "molecule": "O=[N+]([O-])c1ccc(Cc2ccccc2)cn1", "product": "O=[N+]([O-])c1ccc(Cc2ccccc2)c[nH+]1", "proton_affinity_kj_per_mol": 901}
{"substituent": "amino", "molecule": "Nc1ccc(Cc2ccccc2)cn1", "product": "Nc1ccc(Cc2ccccc2)c[nH+]1", "proton_affinity_kj_per_mol": 968}
{"substituent": "acetyl", "molecule": "CC(=O)c1ccc(Cc2ccccc2)cn1", "product": "CC(=O)c1ccc(Cc2ccccc2)c[nH+]1", "proton_affinity_kj_per_mol": 953}
{"substituent": "methylthio", "molecule": "CSc1ccc(Cc2ccccc2)cn1", "product": "CSc1ccc(Cc2ccccc2)c[nH+]1", "proton_affinity_kj_per_mol": 958}
{"substituent": "formyl", "molecule": "O=Cc1ccc(Cc2ccccc2)cn1", "product": "O=Cc1ccc(Cc2ccccc2)c[nH+]1", "proton_affinity_kj_per_mol": 937}
{"substituent": "dimethylamino", "molecule": "CN(C)c1ccc(Cc2ccccc2)cn1", "product": "CN(C)c1ccc(Cc2ccccc2)c[nH+]1", "proton_affinity_kj_per_mol": 989}
{"substituent": "aminomethyl", "molecule": "NCc1ccc(Cc2ccccc2)cn1", "product": "NCc1ccc(Cc2ccccc2)c[nH+]1", "proton_affinity_kj_per_mol": 999}
{"substituent": "trifluoromethyl", "molecule": "FC(F)(F)c1ccc(Cc2ccccc2)cn1", "product": "FC(F)(F)c1ccc(Cc2ccccc2)c[nH+]1", "proton_affinity_kj_per_mol": 914}
{"substituent": "isopropyl", "molecule": "CC(C)c1ccc(Cc2ccccc2)cn1", "product": "CC(C)c1ccc(Cc2ccccc2)c[nH+]1", "proton_affinity_kj_per_mol": 975}
{"substituent": "ethynyl", "molecule": "C#Cc1ccc(Cc2ccccc2)cn1", "product": "C#Cc1ccc(Cc2ccccc2)c[nH+]1", "proton_affinity_kj_per_mol": 955}